# Isomers, computed (gas phase, 298.15 K)

## C12H18N6 (±0.012 eV)

isomer,relative enthalpy (eV)
C(#Cn1cnnn1)[C@@H]1CCN[C@@H]2CCNC[C@@H]2C1,0.186
C(#Cn1cnnn1)[C@@H]1CCN[C@H]2CCNC[C@H]2C1,0.060
C(#Cn1cnnn1)[C@@H]1CCN[C@H]2CCNC[C@@H]2C1,0.046
C(#Cn1cnnn1)[C@@H]1CCN[C@@H]2CCNC[C@H]2C1,0.000

## C6H14N2O (±0.008 eV)

isomer,relative enthalpy (eV)
NC[C@@H]1CO[C@@H](CN)C1,0.000
NC[C@@H]1CO[C@H](CN)C1,0.000

## C5H13NSi (±0.007 eV)

isomer,relative enthalpy (eV)
NC[C@@H]1CC[C@H]1[SiH3],0.008
NC[C@@H]1CC[C@@H]1[SiH3],0.000

## C8H14O (±0.018 eV)

isomer,relative enthalpy (eV)
CC/C(=C\OC)C1CC1,1.507
CC/C=C(/OC)C1CC1,1.443
CC/C(=C\CO)C1CC1,1.221
CC/C=C(/CO)C1CC1,1.217
COC[C@H]1[C@@H]2CCC[C@@H]21,0.934
COCC1=CCC[C@@H]1C,0.561
OCC[C@@H]1[C@H]2CCC[C@@H]12,0.495
CC[C@@H]1CCC=C1OC,0.361
CC(C)(C)C(=O)C1CC1,0.217
CC[C@@H]1CCC=C1CO,0.154
C[C@@H]1CCC=C1CCO,0.089
CC(C)C1=CCC[C@@H]1O,0.000

## C6H10O3S (±0.009 eV)

isomer,relative enthalpy (eV)
CS[C@@H]1C[C@H](C(=O)O)CO1,0.031
CS[C@@H]1C[C@@H](C(=O)O)CO1,0.000

## C4H7OP (±0.013 eV)

isomer,relative enthalpy (eV)
C#CC[P@@H]CO,0.968
P/C=C/[C@@H]1CO1,0.924
C#C[P@@H]CCO,0.804
C=CC[P@@H]C=O,0.000